Conformers (computed, isolated molecules, atoms numbered as in the SMILES, hydrogens last, ±0.1 kcal/mol):

**Nc1ccc(/C(=C/c2cccs2)C2CC2)cc1**

conformer: shape | energy above the lowest (kcal/mol)
1: H18-N1-C2-C3 26°; C4-C5-C6-C7 -139°; C6-C7-C8-C9 -178°; C5-C6-C13-C14 32° | 0.00
2: H18-N1-C2-C3 -28°; C4-C5-C6-C7 -139°; C6-C7-C8-C9 -177°; C5-C6-C13-C14 29° | 0.03
3: H18-N1-C2-C3 27°; C4-C5-C6-C7 -34°; C6-C7-C8-C9 15°; C5-C6-C13-C14 -115° | 1.05

**Nc1ccc(/C=C(/B(O)O)C2CC2)cc1**

1: H16-N1-C2-C3 -156°; C4-C5-C6-C7 -29°; C6-C7-B8-O9 -1°; C7-B8-O9-H21 180°; C7-B8-O10-H22 -3° | 0.00
2: H16-N1-C2-C3 27°; C4-C5-C6-C7 39°; C6-C7-B8-O9 -32°; C7-B8-O9-H21 -6°; C7-B8-O10-H22 -180° | 1.73
3: H16-N1-C2-C3 -157°; C4-C5-C6-C7 -155°; C6-C7-B8-O9 173°; C7-B8-O9-H21 -178°; C7-B8-O10-H22 179° | 4.66
4: H16-N1-C2-C3 -27°; C4-C5-C6-C7 -39°; C6-C7-B8-O9 -163°; C7-B8-O9-H21 179°; C7-B8-O10-H22 -177° | 4.71

**Nc1ccc(/C=C(\B(O)O)C2CC2)cc1**

1: H16-N1-C2-C3 26°; C4-C5-C6-C7 -49°; C6-C7-B8-O9 -13°; C7-B8-O9-H21 6°; C7-B8-O10-H22 177° | 0.00
2: H16-N1-C2-C3 27°; C4-C5-C6-C7 -44°; C6-C7-B8-O9 -23°; C7-B8-O9-H21 6°; C7-B8-O10-H22 -3° | 0.51
3: H16-N1-C2-C3 27°; C4-C5-C6-C7 -36°; C6-C7-B8-O9 -27°; C7-B8-O9-H21 -177°; C7-B8-O10-H22 -3° | 1.45

**Nc1ccc(/C=C(\C2CC2)C(F)(F)F)cc1**

1: H17-N1-C2-C3 26°; C4-C5-C6-C7 32°; C6-C7-C8-C9 46°; C6-C7-C11-F12 13° | 0.00
2: H17-N1-C2-C3 158°; C4-C5-C6-C7 -32°; C6-C7-C8-C9 -114°; C6-C7-C11-F12 -10° | 0.05
3: H17-N1-C2-C3 -26°; C4-C5-C6-C7 150°; C6-C7-C8-C9 113°; C6-C7-C11-F12 -126° | 0.35
4: H17-N1-C2-C3 157°; C4-C5-C6-C7 101°; C6-C7-C8-C9 -13°; C6-C7-C11-F12 -1° | 3.92

**Nc1ccc(C=C(C2CC2)C2CC2)cc1**

1: H16-N1-C2-C3 157°; C4-C5-C6-C7 34°; C6-C7-C8-C9 21°; C6-C7-C11-C12 114° | 0.00
2: H16-N1-C2-C3 -157°; C4-C5-C6-C7 147°; C6-C7-C8-C9 -95°; C6-C7-C11-C12 -112° | 0.03
3: H16-N1-C2-C3 -26°; C4-C5-C6-C7 -147°; C6-C7-C8-C9 -85°; C6-C7-C11-C12 49° | 0.80

**Nc1ccc(/C=C(/CF)C2CC2)cc1**

1: H15-N1-C2-C3 26°; C4-C5-C6-C7 149°; C6-C7-C8-F9 -118°; C6-C7-C10-C11 -115° | 0.00
2: H15-N1-C2-C3 -157°; C4-C5-C6-C7 149°; C6-C7-C8-F9 -117°; C6-C7-C10-C11 -45° | 0.05
3: H15-N1-C2-C3 -27°; C4-C5-C6-C7 -35°; C6-C7-C8-F9 -4°; C6-C7-C10-C11 -44° | 0.24